# Tautomers (computed, gas phase, 298.15 K, ±1.4 to 3 kJ/mol)

| tautomer A | tautomer B | ΔH (A to B) (kJ/mol) | ΔG (A to B) (kJ/mol) | B at equilibrium (%) |
| --- | --- | --- | --- | --- |
| CC(=O)OC=C(O)ON=CC(F)(F)F | CC(=O)OCC(=O)ON=CC(F)(F)F | -99 | -97 | >99 |
| C=C(O)OC=C(O)ON=CC(F)(F)F | CC(=O)OCC(=O)ON=CC(F)(F)F | -203 | -203 | >99 |
| C=C(O)OCC(=O)ON=CC(F)(F)F | CC(=O)OCC(=O)ON=CC(F)(F)F | -116 | -117 | >99 |
| C=C(O)OCC(=O)ON=Cc1ccc(C#N)cc1 | CC(=O)OCC(=O)ON=Cc1ccc(C#N)cc1 | -115 | -119 | >99 |
| CC(=O)OC=C(O)ON=Cc1ccc(C#N)cc1 | CC(=O)OCC(=O)ON=Cc1ccc(C#N)cc1 | -104 | -103 | >99 |
| C=C(O)OC=C(O)ON=Cc1ccc(C#N)cc1 | CC(=O)OCC(=O)ON=Cc1ccc(C#N)cc1 | -215 | -216 | >99 |
| C=C(O)OCC(=O)ON=Cc1ccncc1 | CC(=O)OCC(=O)ON=Cc1ccncc1 | -114 | -116 | >99 |
| CC(=O)OC=C(O)ON=Cc1ccncc1 | CC(=O)OCC(=O)ON=Cc1ccncc1 | -96 | -96 | >99 |
| C=C(O)OC=C(O)ON=Cc1ccncc1 | CC(=O)OCC(=O)ON=Cc1ccncc1 | -209 | -209 | >99 |
| C=C(O)ON=CBr | CC(=O)ON=CBr | -95 | -99 | >99 |